# Effects of one substituent, computed (gas phase, 298.15 K, from a machine-learned potential, ±0.019 eV)

## Bond dissociation enthalpy

substituent: molecule | product | bond dissociation enthalpy (eV)
- diazomethyl: CCCCC=[N+]=[N-] | [CH2]CC + [CH2]C=[N+]=[N-] | 3.079
- vinyl: C=CCCCC | [CH2]C=C + [CH2]CC | 3.229
- phenyl: CCCCc1ccccc1 | [CH2]CC + [CH2]c1ccccc1 | 3.346
- ethynyl: C#CCCCC | C#C[CH2] + [CH2]CC | 3.405
- dimethylamino: CCCCN(C)C | [CH2]CC + [CH2]N(C)C | 3.494
- methylthio: CCCCSC | [CH2]CC + [CH2]SC | 3.527
- azido: CCCCN=[N+]=[N-] | [CH2]CC + [CH2]N=[N+]=[N-] | 3.531
- amino: CCCCN | [CH2]CC + [CH2]N | 3.543
- formyl: CCCCC=O | [CH2]CC + [CH2]C=O | 3.581
- mercapto: CCCCS | [CH2]CC + [CH2]S | 3.605
- acetamido: CCCCNC(C)=O | [CH2]CC + [CH2]NC(C)=O | 3.606
- cyano: CCCCC#N | [CH2]CC + [CH2]C#N | 3.622
- acetyl: CCCCC(C)=O | [CH2]CC + [CH2]C(C)=O | 3.638
- nitroamino: CCCCN[N+](=O)[O-] | [CH2]CC + [CH2]N[N+](=O)[O-] | 3.650
- azidocarbonyl: CCCCC(=O)N=[N+]=[N-] | [CH2]CC + [CH2]C(=O)N=[N+]=[N-] | 3.697
- carboxy: CCCCC(=O)O | [CH2]CC + [CH2]C(=O)O | 3.732
- hydroxy: 1-butanol, CCCCO | [CH2]CC + [CH2]O | 3.735
- cyclopropyl: CCCCC1CC1 | [CH2]CC + [CH2]C1CC1 | 3.735
- carbamoyl: CCCCC(N)=O | [CH2]CC + [CH2]C(N)=O | 3.740
- methoxy: CCCCOC | [CH2]CC + [CH2]OC | 3.747
- peroxycarboxy: CCCCC(=O)OO | [CH2]CC + [CH2]C(=O)OO | 3.754
- nitrosooxy: CCCCON=O | [CH2]CC + [CH2]ON=O | 3.816
- isopropyl: CCCCC(C)C | [CH2]CC + [CH2]C(C)C | 3.841
- tert-butyl: CCCCC(C)(C)C | [CH2]CC + [CH2]C(C)(C)C | 3.842
- chloro: CCCCCl | [CH2]CC + [CH2]Cl | 3.843
- ethyl: hexane, CCCCCC | [CH2]CC + [CH2]CC | 3.847
- dimethylphosphoryl: CCCCP(C)(C)=O | [CH2]CC + [CH2]P(C)(C)=O | 3.874
- H: butane, CCCC | [CH3] + [CH2]CC | 3.875
- acetoxy: CCCCOC(C)=O | [CH2]CC + [CH2]OC(C)=O | 3.878
- phosphono: CCCCP(=O)(O)O | [CH2]CC + [CH2]P(=O)(O)O | 3.887
- bromo: CCCCBr | [CH2]CC + [CH2]Br | 3.895
- dimethoxyphosphoryl: CCCCP(=O)(OC)OC | [CH2]CC + [CH2]P(=O)(OC)OC | 3.897
- nitrooxy: CCCCO[N+](=O)[O-] | [CH2]CC + [CH2]O[N+](=O)[O-] | 3.923
- dimethoxyphosphoryloxy: CCCCOP(=O)(OC)OC | [CH2]CC + [CH2]OP(=O)(OC)OC | 3.935
- methylsulfonyloxy: CCCCOS(C)(=O)=O | [CH2]CC + [CH2]OS(C)(=O)=O | 3.938
- phosphonooxy: CCCCOP(=O)(O)O | [CH2]CC + [CH2]OP(=O)(O)O | 3.939
- nitro: CCCC[N+](=O)[O-] | [CH2]CC + [CH2][N+](=O)[O-] | 3.946
- fluoro: CCCCF | [CH2]CC + [CH2]F | 3.986
- sulfooxy: CCCCOS(=O)(=O)O | [CH2]CC + [CH2]OS(=O)(=O)O | 4.014
- trifluoromethyl: CCCCC(F)(F)F | [CH2]CC + [CH2]C(F)(F)F | 4.039

## Deprotonation enthalpy

substituent: molecule, product, deprotonation enthalpy (eV)
- carboxy: O=C1CC(C(=O)O)CCN1, O=C1[CH-]C(C(=O)O)CCN1, 15.447
- methylsulfonyl: CS(=O)(=O)C1CCNC(=O)C1, CS(=O)(=O)C1[CH-]C(=O)NCC1, 15.465
- nitro: O=C1CC([N+](=O)[O-])CCN1, O=C1[CH-]C([N+](=O)[O-])CCN1, 15.510
- cyano: N#CC1CCNC(=O)C1, N#CC1[CH-]C(=O)NCC1, 15.698
- fluoro: O=C1CC(F)CCN1, O=C1[CH-]C(F)CCN1, 15.715
- carbamoyl: NC(=O)C1CCNC(=O)C1, NC(=O)C1[CH-]C(=O)NCC1, 15.744
- formyl: O=CC1CCNC(=O)C1, O=CC1[CH-]C(=O)NCC1, 15.745
- acetamido: CC(=O)NC1CCNC(=O)C1, CC(=O)NC1[CH-]C(=O)NCC1, 15.748
- hydroxy: O=C1CC(O)CCN1, O=C1[CH-]C(O)CCN1, 15.808
- trifluoromethyl: O=C1CC(C(F)(F)F)CCN1, O=C1[CH-]C(C(F)(F)F)CCN1, 15.831
- acetyl: CC(=O)C1CCNC(=O)C1, CC(=O)C1[CH-]C(=O)NCC1, 15.857
- methylthio: CSC1CCNC(=O)C1, CSC1[CH-]C(=O)NCC1, 15.861
- mercapto: O=C1CC(S)CCN1, O=C1[CH-]C(S)CCN1, 15.887
- hydroxymethyl: O=C1CC(CO)CCN1, O=C1[CH-]C(CO)CCN1, 15.911
- methoxy: COC1CCNC(=O)C1, COC1[CH-]C(=O)NCC1, 15.938
- methoxycarbonyl: COC(=O)C1CCNC(=O)C1, COC(=O)C1[CH-]C(=O)NCC1, 15.982
- phenyl: O=C1CC(c2ccccc2)CCN1, O=C1[CH-]C(c2ccccc2)CCN1, 16.054
- dimethylamino: CN(C)C1CCNC(=O)C1, CN(C)C1[CH-]C(=O)NCC1, 16.082
- ethynyl: C#CC1CCNC(=O)C1, C#CC1[CH-]C(=O)NCC1, 16.090
- aminomethyl: NCC1CCNC(=O)C1, NCC1[CH-]C(=O)NCC1, 16.100
- amino: NC1CCNC(=O)C1, NC1[CH-]C(=O)NCC1, 16.113
- vinyl: C=CC1CCNC(=O)C1, C=CC1[CH-]C(=O)NCC1, 16.121
- benzyl: O=C1CC(Cc2ccccc2)CCN1, O=C1[CH-]C(Cc2ccccc2)CCN1, 16.151
- cyclopropyl: O=C1CC(C2CC2)CCN1, O=C1[CH-]C(C2CC2)CCN1, 16.218
- isopropyl: CC(C)C1CCNC(=O)C1, CC(C)C1[CH-]C(=O)NCC1, 16.219
- ethyl: CCC1CCNC(=O)C1, CCC1[CH-]C(=O)NCC1, 16.243
- methyl: CC1CCNC(=O)C1, CC1[CH-]C(=O)NCC1, 16.285
- tert-butyl: CC(C)(C)C1CCNC(=O)C1, CC(C)(C)C1[CH-]C(=O)NCC1, 16.299
- H: O=C1CCCCN1, O=C1[CH-]CCCN1, 16.335

## Proton affinity

substituent: molecule, product, proton affinity (eV)
- cyano: CN(CC#N)[N+](=O)[O-], C[NH+](CC#N)[N+](=O)[O-], 7.876
- fluoro: CN(CF)[N+](=O)[O-], C[NH+](CF)[N+](=O)[O-], 7.974
- trifluoromethoxy: CN(COC(F)(F)F)[N+](=O)[O-], C[NH+](COC(F)(F)F)[N+](=O)[O-], 7.979
- chloro: CN(CCl)[N+](=O)[O-], C[NH+](CCl)[N+](=O)[O-], 8.051
- trifluoromethyl: CN(CC(F)(F)F)[N+](=O)[O-], C[NH+](CC(F)(F)F)[N+](=O)[O-], 8.051
- mercapto: CN(CS)[N+](=O)[O-], C[NH+](CS)[N+](=O)[O-], 8.244
- 4-nitrophenyl: CN(Cc1ccc([N+](=O)[O-])cc1)[N+](=O)[O-], C[NH+](Cc1ccc([N+](=O)[O-])cc1)[N+](=O)[O-], 8.369
- formyl: CN(CC=O)[N+](=O)[O-], C[NH+](CC=O)[N+](=O)[O-], 8.372
- fluoromethyl: CN(CCF)[N+](=O)[O-], C[NH+](CCF)[N+](=O)[O-], 8.387
- H: CN(C)[N+](=O)[O-], C[NH+](C)[N+](=O)[O-], 8.388
- ethynyl: C#CCN(C)[N+](=O)[O-], C#CC[NH+](C)[N+](=O)[O-], 8.389
- methoxy: COCN(C)[N+](=O)[O-], COC[NH+](C)[N+](=O)[O-], 8.421
- 4-pyridyl: CN(Cc1ccncc1)[N+](=O)[O-], C[NH+](Cc1ccncc1)[N+](=O)[O-], 8.454
- acetoxy: CC(=O)OCN(C)[N+](=O)[O-], CC(=O)OC[NH+](C)[N+](=O)[O-], 8.477
- methylsulfinyl: CN(CS(C)=O)[N+](=O)[O-], C[NH+](CS(C)=O)[N+](=O)[O-], 8.515
- methoxycarbonyl: COC(=O)CN(C)[N+](=O)[O-], COC(=O)C[NH+](C)[N+](=O)[O-], 8.533
- silyl: CN(C[SiH3])[N+](=O)[O-], C[NH+](C[SiH3])[N+](=O)[O-], 8.534
- acetyl: CC(=O)CN(C)[N+](=O)[O-], CC(=O)C[NH+](C)[N+](=O)[O-], 8.557
- oxiranyl: CN(CC1CO1)[N+](=O)[O-], C[NH+](CC1CO1)[N+](=O)[O-], 8.564
- propynyl: CC#CCN(C)[N+](=O)[O-], CC#CC[NH+](C)[N+](=O)[O-], 8.579
- 4-chlorophenyl: CN(Cc1ccc(Cl)cc1)[N+](=O)[O-], C[NH+](Cc1ccc(Cl)cc1)[N+](=O)[O-], 8.589
- tert-butyl: CN(CC(C)(C)C)[N+](=O)[O-], C[NH+](CC(C)(C)C)[N+](=O)[O-], 8.595
- amino: CN(CN)[N+](=O)[O-], C[NH+](CN)[N+](=O)[O-], 8.596
- 4-fluorophenyl: CN(Cc1ccc(F)cc1)[N+](=O)[O-], C[NH+](Cc1ccc(F)cc1)[N+](=O)[O-], 8.598
- isopropenyl: C=C(C)CN(C)[N+](=O)[O-], C=C(C)C[NH+](C)[N+](=O)[O-], 8.606
- 2-furyl: CN(Cc1ccco1)[N+](=O)[O-], C[NH+](Cc1ccco1)[N+](=O)[O-], 8.610
- propargyl: C#CCCN(C)[N+](=O)[O-], C#CCC[NH+](C)[N+](=O)[O-], 8.621
- 2-thienyl: CN(Cc1cccs1)[N+](=O)[O-], C[NH+](Cc1cccs1)[N+](=O)[O-], 8.628
- dihydroxyboryl: CN(CB(O)O)[N+](=O)[O-], C[NH+](CB(O)O)[N+](=O)[O-], 8.644
- carbamoyl: CN(CC(N)=O)[N+](=O)[O-], C[NH+](CC(N)=O)[N+](=O)[O-], 8.649
- cyclopropyl: CN(CC1CC1)[N+](=O)[O-], C[NH+](CC1CC1)[N+](=O)[O-], 8.669
- acetamido: CC(=O)NCN(C)[N+](=O)[O-], CC(=O)NC[NH+](C)[N+](=O)[O-], 8.679
- cyclobutyl: CN(CC1CCC1)[N+](=O)[O-], C[NH+](CC1CCC1)[N+](=O)[O-], 8.687
- dimethylamino: CN(C)CN(C)[N+](=O)[O-], CN(C)C[NH+](C)[N+](=O)[O-], 8.694
- hydroxymethyl: CN(CCO)[N+](=O)[O-], C[NH+](CCO)[N+](=O)[O-], 8.716
- methoxymethyl: COCCN(C)[N+](=O)[O-], COCC[NH+](C)[N+](=O)[O-], 8.763
- 4-methylphenyl: Cc1ccc(CN(C)[N+](=O)[O-])cc1, Cc1ccc(C[NH+](C)[N+](=O)[O-])cc1, 8.768
- 4-methoxyphenyl: COc1ccc(CN(C)[N+](=O)[O-])cc1, COc1ccc(C[NH+](C)[N+](=O)[O-])cc1, 8.805
- 2-oxopropyl: CC(=O)CCN(C)[N+](=O)[O-], CC(=O)CC[NH+](C)[N+](=O)[O-], 8.877
- 2-hydroxyethyl: CN(CCCO)[N+](=O)[O-], C[NH+](CCCO)[N+](=O)[O-], 8.981